# Heats of reaction (calculated, gas phase, 298.15 K, ±3 kJ/mol)

| reaction | type | reaction enthalpy (kJ/mol) | Gibbs energy of reaction (kJ/mol) | log10 K |
| --- | --- | --- | --- | --- |
| C=C(C)C(=C)C=CB(O)O + ClCl → C=C(C=CB(O)O)C(=C)CCl + Cl | chlorination of a saturated carbon | -114 | -112 | 19.6 |
| C=C(C)C(=C)C=CB(O)O + C=C → C=C(C)C1=CC(B(O)O)CCC1 | Diels-Alder reaction with ethylene | -170 | -110 | 19.3 |
| O=C(C=C[SiH3])Cc1ccc(F)cc1 + O → O=C(Cc1ccc(F)cc1)CC(O)[SiH3] | addition of water to the C=C bond | -24 | 22 | -3.8 |
| O=C(C=C[SiH3])Cc1ccc(F)cc1 + C → CCc1ccc(F)cc1 + O=CC=C[SiH3] | exchange of groups with methane | 37 | 22 | -3.9 |
| CC(C)(C)C1CCN(O)C(=O)C1 + C → CC(C)C + CC1CCN(O)C(=O)C1 | exchange of groups with methane | 10 | 2 | -0.3 |
| CC(C)(C)C1CCN(O)C(=O)C1 + ClCl → CC(C)(C)C1(Cl)CCN(O)C(=O)C1 + Cl | chlorination of a saturated carbon | -129 | -124 | 21.7 |
| C=CC(O)S + O → CC(O)C(O)S | addition of water to the C=C bond | -64 | -15 | 2.7 |
| C=CC(O)S + O → OCCC(O)S | addition of water to the C=C bond | -45 | 3 | -0.4 |
| COc1nscc1F + ClCl → Fc1csnc1OCCl + Cl | chlorination of a saturated carbon | -119 | -116 | 20.3 |
| COc1nscc1F + ClCl → COc1nsc(Cl)c1F + Cl | chlorination of the aromatic ring | -100 | -99 | 17.3 |
| C=CC1CN(NC(C)=O)CCO1 + C=CC=C → CC(=O)NN1CCOC(C2CC=CCC2)C1 | Diels-Alder reaction with 1,3-butadiene | -143 | -81 | 14.3 |
| C=CC1CN(NC(C)=O)CCO1 + Br → CC(=O)NN1CCOC(CCBr)C1 | addition of hydrogen bromide to the C=C bond | -79 | -33 | 5.7 |